Enthalpies of isomers, computed (gas phase, 298.15 K, ±0.012 eV)

**C15H13NO**

| isomer | enthalpy above the lowest of these (eV) |
| --- | --- |
| C=C/C=C(\C(=C)C)C(=O)c1ccc(C#N)cc1 | 0.054 |
| C=C/C=C(/C(=C)C)C(=O)c1ccc(C#N)cc1 | 0.000 |

**C15H12FN5O3**

| isomer | enthalpy above the lowest of these (eV) |
| --- | --- |
| C#Cc1cnnnc1C(=O)[C@H]1C[C@H]2[C@H]1C[C@@](F)(C#N)N2C(=O)OC | 1.278 |
| C#Cc1cnnnc1C(=O)[C@H]1C[C@@H]2[C@H]1C[C@@](F)(C#N)N2C(=O)OC | 0.116 |
| C#Cc1cnnnc1C(=O)[C@H]1C[C@H]2[C@@H]1C[C@](F)(C#N)N2C(=O)OC | 0.000 |

**C15H26N2O**

| isomer | enthalpy above the lowest of these (eV) |
| --- | --- |
| OC[C@@H]1CC[C@H](/N=C\[C@H]2CN[C@H]3CCC[C@H]23)CC1 | 0.500 |
| OC[C@@H]1CC[C@@H](/N=C/[C@H]2CN[C@H]3CCC[C@H]23)CC1 | 0.318 |
| OC[C@@H]1CC[C@H](/N=C\[C@H]2CN[C@@H]3CCC[C@H]23)CC1 | 0.127 |
| OC[C@@H]1CC[C@H](/N=C/[C@H]2CN[C@@H]3CCC[C@H]23)CC1 | 0.000 |